Relaxed molecules: calculated positions (Å); atoms in the order of the SMILES, hydrogens last

CC(=O)O[C@@H]1CC[C@@H](c2ccccc2)C1:

31
CC(=O)O[C@@H]1CC[C@@H](c2ccccc2)C1
C 1.112 1.855 -4.301
C 1.557 1.636 -2.885
O 2.100 2.456 -2.189
O 1.273 0.384 -2.482
C 1.684 0.055 -1.136
C 1.626 -1.476 -1.009
C 0.717 -1.755 0.192
C -0.254 -0.570 0.188
C -1.087 -0.417 1.431
C -0.492 -0.252 2.685
C -1.266 -0.112 3.828
C -2.655 -0.133 3.742
C -3.260 -0.296 2.501
C -2.478 -0.436 1.358
C 0.691 0.600 -0.106
H 0.049 1.643 -4.390
H 1.318 2.880 -4.589
H 1.642 1.169 -4.957
H 2.680 0.464 -0.990
H 1.177 -1.871 -1.920
H 2.614 -1.918 -0.908
H 0.212 -2.717 0.130
H 1.293 -1.743 1.121
H -0.929 -0.688 -0.664
H 0.588 -0.232 2.770
H -0.786 0.015 4.789
H -3.257 -0.024 4.632
H -4.337 -0.313 2.422
H -2.954 -0.561 0.394
H 1.234 0.868 0.803
H 0.189 1.499 -0.460

Bonds of each atom but hydrogen, with their lengths:
C1: C2 1.500, H16 1.088, H17 1.084, H18 1.087
C2: C1 1.500, O3 1.205, O4 1.346
O3: C2 1.205
O4: C2 1.346, C5 1.445
C5: O4 1.445, C6 1.537, C15 1.531, H19 1.087
C6: C5 1.537, C7 1.532, H20 1.090, H21 1.087
C7: C6 1.532, C8 1.532, H22 1.088, H23 1.093
C8: C7 1.532, C9 1.504, C15 1.532, H24 1.093
C9: C8 1.504, C10 1.398, C14 1.393
C10: C9 1.398, C11 1.387, H25 1.084
C11: C10 1.387, C12 1.392, H26 1.082
C12: C11 1.392, C13 1.390, H27 1.080
C13: C12 1.390, C14 1.392, H28 1.080
C14: C9 1.393, C13 1.392, H29 1.082
C15: C5 1.531, C8 1.532, H30 1.092, H31 1.089

CCC=C=CCC(=O)OC:

22
CCC=C=CCC(=O)OC
C -3.127 0.149 1.740
C -3.016 1.522 1.100
C -1.640 1.844 0.578
C -0.609 1.042 0.653
C 0.416 0.232 0.725
C 0.738 -0.775 -0.342
C 2.180 -0.706 -0.779
O 3.065 -0.141 -0.193
O 2.365 -1.397 -1.915
C 3.720 -1.420 -2.379
H -2.447 0.059 2.586
H -2.870 -0.634 1.027
H -4.141 -0.029 2.094
H -3.298 2.294 1.821
H -3.726 1.610 0.275
H -1.502 2.815 0.113
H 1.081 0.275 1.578
H 0.576 -1.792 0.028
H 0.095 -0.651 -1.210
H 4.062 -0.411 -2.591
H 3.709 -2.021 -3.280
H 4.368 -1.864 -1.628

Bonds of each atom but hydrogen, with their lengths:
C1: C2 1.519, H11 1.089, H12 1.090, H13 1.089
C2: C1 1.519, C3 1.507, H14 1.093, H15 1.092
C3: C2 1.507, C4 1.308, H16 1.085
C4: C3 1.308, C5 1.308
C5: C4 1.308, C6 1.502, H17 1.082
C6: C5 1.502, C7 1.508, H18 1.094, H19 1.087
C7: C6 1.508, O8 1.202, O9 1.342
O8: C7 1.202
O9: C7 1.342, C10 1.432
C10: O9 1.432, H20 1.086, H21 1.083, H22 1.087

C=C(Cl)CO/C=C/C(F)F:

17
C=C(Cl)CO/C=C/C(F)F
C 0.332 0.553 3.435
C -0.524 0.203 2.481
Cl -2.089 -0.425 2.869
C -0.253 0.338 1.023
O -0.262 -0.959 0.442
C -0.067 -1.003 -0.887
C 0.135 0.021 -1.720
C 0.336 -0.247 -3.159
F 1.531 0.259 -3.581
F -0.617 0.379 -3.907
H 1.305 0.933 3.163
H 0.082 0.467 4.481
H -1.023 0.952 0.548
H 0.723 0.806 0.873
H -0.087 -2.024 -1.242
H 0.163 1.055 -1.411
H 0.314 -1.307 -3.408

Bonds of each atom but hydrogen, with their lengths:
C1: C2 1.329, H11 1.079, H12 1.079
C2: C1 1.329, Cl3 1.730, C4 1.489
Cl3: C2 1.730
C4: C2 1.489, O5 1.421, H13 1.093, H14 1.093
O5: C4 1.421, C6 1.344
C6: O5 1.344, C7 1.335, H15 1.081
C7: C6 1.335, C8 1.477, H16 1.080
C8: C7 1.477, F9 1.365, F10 1.364, H17 1.089
F9: C8 1.365
F10: C8 1.364

O=C(/C=C\F)OCCl:

12
O=C(/C=C\F)OCCl
O -1.203 0.508 1.358
C -0.589 0.285 0.349
C -0.859 0.967 -0.926
C -0.204 0.855 -2.080
F 0.840 0.064 -2.278
O 0.413 -0.625 0.263
C 0.748 -1.257 1.471
Cl 1.894 -0.276 2.410
H -1.688 1.656 -0.901
H -0.473 1.413 -2.964
H -0.127 -1.412 2.090
H 1.248 -2.179 1.207

Bonds of each atom but hydrogen, with their lengths:
O1: C2 1.202
C2: O1 1.202, C3 1.471, O6 1.356
C3: C2 1.471, C4 1.332, H9 1.078
C4: C3 1.332, F5 1.325, H10 1.079
F5: C4 1.325
O6: C2 1.356, C7 1.404
C7: O6 1.404, Cl8 1.777, H11 1.083, H12 1.082
Cl8: C7 1.777

OB(O)/C=C/C=C/C=C\c1cccs1:

25
OB(O)/C=C/C=C/C=C\c1cccs1
O -0.077 4.826 3.847
B -0.086 3.557 3.331
O -0.204 2.520 4.206
C 0.029 3.257 1.812
C 0.018 2.001 1.320
C 0.110 1.675 -0.083
C 0.081 0.409 -0.554
C 0.161 0.103 -1.960
C 0.137 -1.110 -2.558
C 0.033 -2.443 -2.001
C 0.005 -3.590 -2.765
C -0.103 -4.779 -2.003
C -0.154 -4.528 -0.662
S -0.074 -2.852 -0.326
H 0.009 5.504 3.178
H -0.267 2.829 5.112
H 0.118 4.070 1.094
H -0.073 1.170 2.012
H 0.200 2.501 -0.783
H -0.010 -0.396 0.164
H 0.247 0.960 -2.617
H 0.206 -1.118 -3.639
H 0.060 -3.562 -3.843
H -0.138 -5.771 -2.426
H -0.234 -5.235 0.147

Bonds of each atom but hydrogen, with their lengths:
O1: B2 1.370, H15 0.956
B2: O1 1.370, O3 1.362, C4 1.553
O3: B2 1.362, H16 0.959
C4: B2 1.553, C5 1.349, H17 1.088
C5: C4 1.349, C6 1.443, H18 1.085
C6: C5 1.443, C7 1.351, H19 1.086
C7: C6 1.351, C8 1.441, H20 1.083
C8: C7 1.441, C9 1.353, H21 1.083
C9: C8 1.353, C10 1.448, H22 1.083
C10: C9 1.448, C11 1.378, S14 1.728
C11: C10 1.378, C12 1.416, H23 1.080
C12: C11 1.416, C13 1.365, H24 1.079
C13: C12 1.365, S14 1.711, H25 1.077
S14: C10 1.728, C13 1.711

COC(=O)/C=C\N(C)CCC(=O)O:

26
COC(=O)/C=C\N(C)CCC(=O)O
C 1.548 2.935 2.508
O 0.283 2.682 1.890
C 0.215 1.544 1.180
O 1.205 0.823 1.067
C -1.119 1.332 0.678
C -1.620 0.426 -0.218
N -1.065 -0.422 -1.098
C -1.903 -1.338 -1.852
C 0.337 -0.410 -1.472
C 1.040 -1.746 -1.193
C 0.543 -2.449 0.057
O 0.061 -3.553 0.015
O 0.662 -1.796 1.211
H 1.420 3.861 3.055
H 1.811 2.124 3.183
H 2.325 3.038 1.756
H -1.864 1.960 1.143
H -2.703 0.392 -0.254
H -1.771 -1.165 -2.922
H -2.946 -1.177 -1.594
H -1.644 -2.371 -1.626
H 0.825 0.396 -0.942
H 0.401 -0.200 -2.543
H 0.889 -2.446 -2.011
H 2.111 -1.563 -1.100
H 0.960 -0.871 1.084

Bonds of each atom but hydrogen, with their lengths:
C1: O2 1.430, H14 1.083, H15 1.087, H16 1.086
O2: C1 1.430, C3 1.343
C3: O2 1.343, O4 1.230, C5 1.441
O4: C3 1.230
C5: C3 1.441, C6 1.369, H17 1.080
C6: C5 1.369, N7 1.342, H18 1.084
N7: C6 1.342, C8 1.453, C9 1.451
C8: N7 1.453, H19 1.092, H20 1.086, H21 1.089
C9: N7 1.451, C10 1.535, H22 1.081, H23 1.093
C10: C9 1.535, C11 1.518, H24 1.087, H25 1.090
C11: C10 1.518, O12 1.205, O13 1.331
O12: C11 1.205
O13: C11 1.331, H26 0.980

C#CC[C@@H](CP(C)C)OC(C)=O:

27
C#CC[C@@H](CP(C)C)OC(C)=O
C -4.050 -0.104 1.118
C -3.119 0.304 0.470
C -1.974 0.769 -0.307
C -0.660 0.181 0.184
C 0.514 0.562 -0.702
P 0.506 -0.333 -2.321
C 2.046 0.380 -3.016
C 1.159 -1.954 -1.758
O -0.464 0.710 1.510
C 0.306 -0.030 2.330
C 0.405 0.605 3.683
O 0.835 -1.062 1.999
H -4.874 -0.459 1.684
H -2.102 0.493 -1.355
H -1.911 1.858 -0.259
H -0.740 -0.902 0.268
H 1.445 0.339 -0.178
H 0.484 1.636 -0.903
H 2.874 0.323 -2.308
H 2.317 -0.164 -3.920
H 1.879 1.422 -3.288
H 2.055 -1.839 -1.147
H 0.407 -2.482 -1.174
H 1.393 -2.564 -2.629
H 1.001 -0.024 4.334
H 0.862 1.588 3.592
H -0.592 0.742 4.096

Bonds of each atom but hydrogen, with their lengths:
C1: C2 1.205, H13 1.061
C2: C1 1.205, C3 1.460
C3: C2 1.460, C4 1.521, H14 1.091, H15 1.092
C4: C3 1.521, C5 1.519, O9 1.441, H16 1.089
C5: C4 1.519, P6 1.850, H17 1.091, H18 1.093
P6: C5 1.850, C7 1.834, C8 1.836
C7: P6 1.834, H19 1.091, H20 1.089, H21 1.090
C8: P6 1.836, H22 1.091, H23 1.089, H24 1.089
O9: C4 1.441, C10 1.346
C10: O9 1.346, C11 1.498, O12 1.206
C11: C10 1.498, H25 1.084, H26 1.088, H27 1.088
O12: C10 1.206

OC[C@@H](COC(F)(F)F)[C@H]1CO1:

21
OC[C@@H](COC(F)(F)F)[C@H]1CO1
O -0.915 2.786 -0.534
C -0.210 1.588 -0.778
C -0.942 0.371 -0.219
C -0.433 -0.925 -0.813
O 0.974 -1.019 -0.517
C 1.572 -2.131 -0.957
F 1.470 -2.279 -2.283
F 2.852 -2.070 -0.642
F 1.057 -3.240 -0.410
C -0.927 0.303 1.291
C 0.251 0.615 2.096
O -0.838 1.547 1.999
H -0.967 2.874 0.424
H -0.133 1.488 -1.861
H 0.809 1.640 -0.386
H -1.985 0.465 -0.537
H -0.944 -1.787 -0.383
H -0.567 -0.929 -1.894
H -1.650 -0.381 1.725
H 1.164 0.927 1.610
H 0.361 0.157 3.069

Bonds of each atom but hydrogen, with their lengths:
O1: C2 1.411, H13 0.963
C2: O1 1.411, C3 1.526, H14 1.090, H15 1.093
C3: C2 1.526, C4 1.514, C10 1.512, H16 1.094
C4: C3 1.514, O5 1.441, H17 1.090, H18 1.089
O5: C4 1.441, C6 1.337
C6: O5 1.337, F7 1.338, F8 1.320, F9 1.340
F7: C6 1.338
F8: C6 1.320
F9: C6 1.340
C10: C3 1.512, C11 1.460, O12 1.434, H19 1.086
C11: C10 1.460, O12 1.437, H20 1.080, H21 1.081
O12: C10 1.434, C11 1.437